Distorted molecules, computed positions (Å) and forces (kJ/mol/Å, ±0.9). Atoms in the order of the SMILES, hydrogens last

# C[Si](C)(C)CC(=O)O/N=C\CF

Energy above the relaxed shape: 24.9 kJ/mol

{"atoms": ["C", "Si", "C", "C", "C", "C", "O", "O", "N", "C", "C", "F", "H", "H", "H", "H", "H", "H", "H", "H", "H", "H", "H", "H", "H", "H"],
 "positions": [[-1.575, -2.524, -0.069], [-1.249, -0.794, -0.711], [-2.207, -0.463, -2.251], [-1.628, 0.464, 0.636], [0.618, -0.729, -1.195], [1.443, -0.936, -0.033], [1.82, -1.998, 0.392], [1.897, 0.172, 0.664], [1.489, 1.424, 0.101], [1.952, 2.346, 0.897], [2.742, 2.155, 2.13], [2.998, 3.388, 2.71], [-1.384, -3.268, -0.862], [-2.652, -2.597, 0.255], [-0.946, -2.749, 0.769], [-2.008, -1.169, -3.054], [-2.01, 0.532, -2.635], [-3.295, -0.53, -2.041], [-0.981, 0.27, 1.475], [-2.651, 0.424, 0.906], [-1.404, 1.428, 0.246], [0.818, 0.194, -1.694], [0.785, -1.594, -1.906], [1.728, 3.367, 0.567], [2.146, 1.557, 2.859], [3.65, 1.626, 1.966]],
 "forces": [[-118.1, 18.4, -61.5], [42.3, -38.7, 36.3], [-90.3, -0.6, -8.6], [85.0, -84.5, -96.0], [-116.0, -112.9, -128.2], [136.9, -50.4, 65.3], [-27.0, 19.9, 9.2], [-33.6, 25.1, -22.2], [91.3, 74.9, 163.3], [-80.0, -17.8, -178.5], [-125.1, -21.7, 124.2], [6.9, -17.1, -24.6], [-14.4, 21.1, 34.8], [96.7, -5.8, -30.3], [34.1, -17.3, 47.9], [13.4, -11.4, 1.3], [1.5, 20.4, -5.7], [51.2, 8.4, -8.3], [7.6, -0.4, 46.0], [-93.6, -7.6, 42.2], [15.5, 89.8, -16.3], [8.8, 50.5, -25.4], [-19.0, 87.2, 84.0], [8.1, -38.7, 20.8], [37.6, 35.4, -45.4], [80.4, -26.2, -24.3]]}

# COC(=O)/C=C\SC

Energy above the relaxed shape: 20.0 kJ/mol

{"atoms": ["C", "O", "C", "O", "C", "C", "S", "C", "H", "H", "H", "H", "H", "H", "H", "H"],
 "positions": [[0.817, -3.023, 1.621], [1.325, -1.778, 1.245], [0.394, -0.968, 0.591], [-0.697, -1.307, 0.332], [0.975, 0.336, 0.197], [0.269, 1.239, -0.499], [-1.408, 1.048, -0.98], [-1.588, 2.694, -1.706], [0.47, -3.597, 0.751], [-0.022, -2.877, 2.31], [1.627, -3.522, 2.155], [2.029, 0.47, 0.451], [0.717, 2.208, -0.711], [-0.902, 2.787, -2.582], [-2.598, 2.761, -2.102], [-1.386, 3.518, -1.026]],
 "forces": [[-53.1, -72.5, 49.9], [-43.1, 180.1, -92.1], [341.9, 56.0, 46.5], [-269.9, -104.1, -36.1], [68.9, -76.4, 37.5], [-39.9, -1.6, 34.2], [51.0, 51.0, 17.0], [50.9, -1.9, -119.6], [18.4, 9.6, 30.8], [6.0, -20.5, -16.0], [-16.0, -6.8, -24.4], [-44.4, 24.9, -9.7], [-7.8, -21.5, -17.8], [-44.7, -5.3, 63.2], [-6.0, 5.6, 16.2], [-12.5, -16.7, 20.5]]}